**Electron affinities of radicals, calculated (isolated molecules, 298.15 K, ±0.02 eV)**

| radical | anion | electron affinity (eV) |
| --- | --- | --- |
| [CH2]C(=O)c1cccc(C=CCN)c1 | [CH2-]C(=O)c1cccc(C=CCN)c1 | 2.150 |
| CC(=O)c1cccc(C=CC[NH])c1 | CC(=O)c1cccc(C=CC[NH-])c1 | 1.430 |
| C=C[CH]C(=O)C=CC(C)=O | C=C[CH-]C(=O)C=CC(C)=O | 2.421 |
| [CH2]C(=O)C=CC(=O)CC=C | C=CCC(=O)C=CC([CH2-])=O | 2.518 |
| [CH2]S(=O)(=O)c1cccnc1Br | [CH2-]S(=O)(=O)c1cccnc1Br | 2.710 |
| COC(=O)C1=CC=C(OC)[N]1 | COC(=O)c1ccc(OC)[n-]1 | 2.402 |
| [O]CCCSSCc1cccs1 | [O-]CCCSSCc1cccs1 | 2.504 |